# Enthalpies of homolysis, computed (gas phase, 298.15 K, ±0.5 kcal/mol)

## N#CC1CC=CC(=O)C1

bond: radicals formed | enthalpy of homolysis (kcal/mol)
C-C: [C]#N + O=C1C=CC[CH]C1 | 117.5
C-H: N#C[C]1CC=CC(=O)C1 + [H] | 90.2
C-H: N#CC1[CH]C=CC(=O)C1 + [H] | 84.6
C-H: N#CC1C[C]=CC(=O)C1 + [H] | 109.1
C-H: N#CC1CC=[C]C(=O)C1 + [H] | 113.5
C-H: N#CC1[CH]C(=O)C=CC1 + [H] | 96.0

## CS(=O)(=O)CS(N)(=O)=O

C-S: [CH3] + NS(=O)(=O)C[S](=O)=O | 75.9
C-S: C[S](=O)=O + [CH2]S(N)(=O)=O | 72.1
C-S: [CH2]S(C)(=O)=O + N[S](=O)=O | 75.4
N-S: CS(=O)(=O)C[S](=O)=O + [NH2] | 82.3
C-H: [CH2]S(=O)(=O)CS(N)(=O)=O + [H] | 104.9
C-H: CS(=O)(=O)[CH]S(N)(=O)=O + [H] | 103.0
N-H: CS(=O)(=O)CS([NH])(=O)=O + [H] | 109.8

## C=C(C)CSC

C-C: C=[C]CSC + [CH3] | 99.8
C-C: C=[C]C + [CH2]SC | 92.1
C-S: [CH2]C(=C)C + C[S] | 61.1
C-S: C=C(C)C[S] + [CH3] | 74.7
C-H: [CH]=C(C)CSC + [H] | 112.2
C-H: [CH2]C(=C)CSC + [H] | 89.5
C-H: C=C(C)[CH]SC + [H] | 84.0
C-H: [CH2]SCC(=C)C + [H] | 93.8

## CN(C)C1CN=NN1

C-N: [CH3] + C[N]C1CN=NN1 | 81.4
C-N: C[N]C + [CH]1CN=NN1 | 74.9
C-H: [CH2]N(C)C1CN=NN1 + [H] | 92.1
C-H: CN(C)[C]1CN=NN1 + [H] | 92.1
C-H: CN(C)C1[CH]N=NN1 + [H] | 84.6
N-H: CN(C)C1CN=N[N]1 + [H] | 96.0

## O=C1OC(S)CC1CO

C-S: O=C1O[CH]CC1CO + [SH] | 73.2
C-C: O=C1[CH]CC(S)O1 + [CH2]O | 84.0
C-O: [CH2]C1CC(S)OC1=O + [OH] | 96.5
C-H: O=C1O[C](S)CC1CO + [H] | 94.5
S-H: O=C1OC([S])CC1CO + [H] | 88.5
C-H: O=C1OC(S)[CH]C1CO + [H] | 99.4
C-H: O=C1OC(S)C[C]1CO + [H] | 93.8
C-H: O=C1OC(S)CC1[CH]O + [H] | 95.1
O-H: [O]CC1CC(S)OC1=O + [H] | 107.1

## O=[N+]([O-])CC(O)CCl

C-C: [CH2][N+](=O)[O-] + O[CH]CCl | 85.7
C-O: O=[N+]([O-])C[CH]CCl + [OH] | 96.1
C-C: O=[N+]([O-])C[CH]O + [CH2]Cl | 83.9
C-Cl: [CH2]C(O)C[N+](=O)[O-] + [Cl] | 84.7
C-H: O=[N+]([O-])[CH]C(O)CCl + [H] | 99.0
C-H: O=[N+]([O-])C[C](O)CCl + [H] | 93.3
O-H: [O]C(CCl)C[N+](=O)[O-] + [H] | 110.0
C-H: O=[N+]([O-])CC(O)[CH]Cl + [H] | 99.0
C-N: O=[N+][O-] + [CH2]C(O)CCl | 61.2